Electron affinities of radicals, calculated (isolated molecules, 298.15 K, from a machine-learned potential, ±0.5 kcal/mol)

| radical | anion | electron affinity (kcal/mol) |
| --- | --- | --- |
| [CH2]C(=O)Nc1cc(F)on1 | [CH2-]C(=O)Nc1cc(F)on1 | 53.0 |
| CC(=O)[N]c1cc(F)on1 | CC(=O)[N-]c1cc(F)on1 | 77.1 |
| [C]#Cc1ccnc(C(C)C)c1 | [C-]#Cc1ccnc(C(C)C)c1 | 82.0 |